# Electron affinities of radicals (calculated, isolated molecules, 298.15 K, machine-learned potential, ±2 kJ/mol)

{"radical": "COCC[CH]S(C)=O", "anion": "COCC[CH-]S(C)=O", "electron_affinity_kj_per_mol": 156.9}
{"radical": "COOCC[CH]C(N)=O", "anion": "COOCC[CH-]C(N)=O", "electron_affinity_kj_per_mol": 159.2}
{"radical": "[CH2]S(=O)CCCOC", "anion": "[CH2-]S(=O)CCCOC", "electron_affinity_kj_per_mol": 169.9}
{"radical": "COOCCCC([NH])=O", "anion": "COOCCCC([NH-])=O", "electron_affinity_kj_per_mol": 289.7}